Computed isomers (gas phase, 298.15 K)

C17H14F3N3O (±4 kJ/mol):

isomer                                            ΔH relative to the lowest isomer listed (kJ/mol)
FC(F)(F)Oc1ccccc1CCCc1cnnc2cnccc12                0
C[C@@H](c1ccccc1)n1cc2nccc(/C(=N\O)C(F)(F)F)c2c1  103

C11H14F3N5O2 (±4 kJ/mol):

isomer                                            ΔH relative to the lowest isomer listed (kJ/mol)
CNc1cc2c(nc1N)[C@@H](C(=O)OC(F)(F)F)[C@@H](N)NC2  0
C[C@@H]1CN[C@H](NC(=O)Nc2cnccn2)[C@@H]1OC(F)(F)F  2

C10H8O4S (±3 kJ/mol):

isomer                        ΔH relative to the lowest isomer listed (kJ/mol)
CS(=O)(=O)c1cc(=O)c2ccccc2o1  0
CS(=O)(=O)c1ccc2cc(C=O)oc2c1  4
CS(=O)(=O)c1cc2ccc(C=O)cc2o1  18

C6H10N2OS (±0.8 kJ/mol):

isomer            ΔH relative to the lowest isomer listed (kJ/mol)
CO/C(CSC)=N/CC#N  0
CO/C(CSC)=N\CC#N  11

C11H13N3 (±3 kJ/mol):

isomer                        ΔH relative to the lowest isomer listed (kJ/mol)
NCc1nc(Cc2ccccc2)c[nH]1       0
CC(C)(C)c1ncnc2ncccc12        9
C[C@@H](NC#N)c1cc2c(cn1)CCC2  40
Cn1ccnc1CNc1ccccc1            42
CC(C)c1cc(-c2ccncc2)n[nH]1    44
C=Cc1ccc2nc(N(C)C)[nH]c2c1    46
c1cc2n[nH]nc2c2c1CCCCC2       64
C/N=C(/CCC#N)c1ccc(N)cc1      68
C/N=C(/CC#N)Cc1ccc(N)cc1      73
CC(C)(C)c1nnc2ccccc2n1        77
C=C[C@@](N)(C#N)Cc1ccc(N)cc1  81
Cc1ccccc1[C@@H](C)c1cnn[nH]1  89

C10H15N (±0.9 kJ/mol):

isomer                           ΔH relative to the lowest isomer listed (kJ/mol)
N#C[C@@H]1CCC[C@H]2CC[C@H]2C1    0
N#C[C@@H]1CCC[C@@H]2CC[C@@H]2C1  3
N#C[C@@H]1CCC[C@@H]2CC[C@H]2C1   6
N#C[C@@H]1CCC[C@H]2CC[C@@H]2C1   7

C6H9NO (±0.8 kJ/mol):

isomer           ΔH relative to the lowest isomer listed (kJ/mol)
CC(=O)C/C=C/C=N  0
CC(=O)C/C=C\C=N  10

C3H5ClFN (±0.7 kJ/mol):

isomer      ΔH relative to the lowest isomer listed (kJ/mol)
FCC/N=C\Cl  0
FCC/N=C/Cl  7